A relaxed molecule: calculated positions (Å); atoms in the order of the SMILES, hydrogens last

34
C15H17ClO
C -1.688 -0.645 -2.476
C -1.270 0.189 -1.524
C -0.008 0.001 -0.731
C -0.300 -0.116 0.772
C -1.147 -1.338 1.124
C -0.371 -2.610 0.944
C -0.721 -3.599 0.123
C -1.688 -1.284 2.537
C -1.043 -0.554 3.629
O -2.218 -0.039 2.992
C 0.962 1.132 -0.993
C 2.196 0.885 -1.588
C 3.101 1.913 -1.831
C 2.761 3.209 -1.474
Cl 3.877 4.501 -1.771
C 1.537 3.487 -0.880
C 0.647 2.447 -0.642
H -1.121 -1.530 -2.732
H -2.599 -0.459 -3.025
H -1.861 1.069 -1.289
H 0.464 -0.927 -1.066
H 0.655 -0.164 1.301
H -0.815 0.783 1.117
H -2.012 -1.367 0.455
H 0.535 -2.702 1.536
H -0.124 -4.495 0.035
H -1.615 -3.533 -0.483
H -2.302 -2.137 2.808
H -1.187 -0.885 4.649
H -0.141 0.013 3.437
H 2.457 -0.126 -1.870
H 4.057 1.714 -2.294
H 1.288 4.502 -0.608
H -0.304 2.672 -0.178

Bonds of each atom but hydrogen, with their lengths:
C1: C2 1.333, H18 1.082, H19 1.080
C2: C1 1.333, C3 1.502, H20 1.086
C3: C2 1.502, C4 1.536, C11 1.513, H21 1.094
C4: C3 1.536, C5 1.528, H22 1.093, H23 1.092
C5: C4 1.528, C6 1.501, C8 1.514, H24 1.094
C6: C5 1.501, C7 1.332, H25 1.086
C7: C6 1.332, H26 1.080, H27 1.082
C8: C5 1.514, C9 1.463, O10 1.428, H28 1.085
C9: C8 1.463, O10 1.432, H29 1.082, H30 1.083
O10: C8 1.428, C9 1.432
C11: C3 1.513, C12 1.392, C17 1.397
C12: C11 1.392, C13 1.391, H31 1.082
C13: C12 1.391, C14 1.387, H32 1.081
C14: C13 1.387, Cl15 1.733, C16 1.389
Cl15: C14 1.733
C16: C14 1.389, C17 1.389, H33 1.080
C17: C11 1.397, C16 1.389, H34 1.082

Double bonds: C1=C2, C6=C7
Aromatic bonds: C11:C12, C11:C17, C12:C13, C13:C14, C14:C16, C16:C17

C3 [C@H]: H21, C4, C11 anticlockwise seen from C2
C5 [C@@H]: H24, C6, C8 clockwise seen from C4

SMILES: C=C[C@H](C[C@@H](C=C)[C@H]1CO1)c1ccc(Cl)cc1